Calculated electron affinities of radicals (isolated molecules, 298.15 K, ±0.6 kcal/mol)

radical: anion | electron affinity (kcal/mol)
- C=C[C]1CC(Br)OC1=O: C=C[C-]1CC(Br)OC1=O | 53.6
- [NH]C(=O)c1ccc(C(=O)O)c(Br)c1: [NH-]C(=O)c1ccc(C(=O)O)c(Br)c1 | 81.9
- NC(=O)c1ccc(C([O])=O)c(Br)c1: NC(=O)c1ccc(C(=O)[O-])c(Br)c1 | 90.2